**Tautomers (calculated, gas phase, 298.15 K, machine-learned potential, ±1.5 kJ/mol)**

| tautomer A | tautomer B | ΔH (A to B) (kJ/mol) | ΔG (A to B) (kJ/mol) | B at equilibrium (%) |
| --- | --- | --- | --- | --- |
| CCc1nc(Cl)c[nH]1 | CCc1ncc(Cl)[nH]1 | 8 | 8 | 4 |
| CCc1nc(Cl)c[nH]1 | CC=C1NC=C(Cl)N1 | 122 | 119 | <1 |